**Bonds broken and formed, computed (isolated molecules, 298.15 K, bond dissociation enthalpies in kJ/mol, ±1.8 kJ/mol)**

[N-]=[N+]=NCC[SiH3] + O -> [N-]=[N+]=NCO + C[SiH3]
Broken: C-C in [N-]=[N+]=NCC[SiH3] 329, O-H in O 496
Formed: C-O in [N-]=[N+]=NCO 374, C-H in C[SiH3] 425
ΔH = 825 - 799 = 26 kJ/mol